## Conformers, computed (gas phase, atoms numbered as in the SMILES, hydrogens last, machine-learned potential, ±0.1 kcal/mol)

### CSCOC(=O)Cc1ccc(Cl)cc1

conformer: shape, energy above the lowest (kcal/mol)
1: C1-S2-C3-O4 -69°; S2-C3-O4-C5 104°; C3-O4-C5-O6 9°; O4-C5-C7-C8 84°; C5-C7-C8-C9 -85°, 0.00
2: C1-S2-C3-O4 -69°; S2-C3-O4-C5 166°; C3-O4-C5-O6 5°; O4-C5-C7-C8 76°; C5-C7-C8-C9 80°, 1.21
3: C1-S2-C3-O4 80°; S2-C3-O4-C5 -100°; C3-O4-C5-O6 3°; O4-C5-C7-C8 73°; C5-C7-C8-C9 81°, 1.23

### C#CCC(C)(C)C(C)(C)C

1: C2-C3-C4-C5 52°; C3-C4-C7-C8 166°, 0.00
2: C2-C3-C4-C5 158°; C3-C4-C7-C8 -71°, 1.22

### C=C/C=C/c1cc(/C=N/O)on1

1: C1-C2-C3-C4 180°; C3-C4-C5-C6 0°; C6-C7-C8-N9 0°; C8-N9-O10-H20 180°, 0.00
2: C1-C2-C3-C4 180°; C3-C4-C5-C6 0°; C6-C7-C8-N9 -179°; C8-N9-O10-H20 -180°, 1.08
3: C1-C2-C3-C4 180°; C3-C4-C5-C6 180°; C6-C7-C8-N9 -1°; C8-N9-O10-H20 -180°, 1.29
4: C1-C2-C3-C4 180°; C3-C4-C5-C6 -180°; C6-C7-C8-N9 -180°; C8-N9-O10-H20 -180°, 2.40
5: C1-C2-C3-C4 30°; C3-C4-C5-C6 1°; C6-C7-C8-N9 1°; C8-N9-O10-H20 -179°, 3.10

### C=C/C=C\c1cc(/C=N\O)on1

1: C1-C2-C3-C4 180°; C3-C4-C5-C6 179°; C6-C7-C8-N9 0°; C8-N9-O10-H20 -180°, 0.00
2: C1-C2-C3-C4 -176°; C3-C4-C5-C6 24°; C6-C7-C8-N9 0°; C8-N9-O10-H20 180°, 0.44
3: C1-C2-C3-C4 -180°; C3-C4-C5-C6 -180°; C6-C7-C8-N9 -180°; C8-N9-O10-H20 180°, 3.62
4: C1-C2-C3-C4 46°; C3-C4-C5-C6 20°; C6-C7-C8-N9 1°; C8-N9-O10-H20 179°, 3.69
5: C1-C2-C3-C4 175°; C3-C4-C5-C6 -25°; C6-C7-C8-N9 178°; C8-N9-O10-H20 180°, 4.17

### CC(=O)N[C@@]1(/C=C/c2cccc(B(O)O)c2)C[C@@H]2NCC[C@@H]21

1: C1-C2-N4-C5 175°; C2-N4-C5-C6 178°; N4-C5-C6-C7 118°; C6-C7-C8-C9 164°; C11-C12-B13-O14 179°, 0.00
2: C1-C2-N4-C5 -174°; C2-N4-C5-C6 65°; N4-C5-C6-C7 119°; C6-C7-C8-C9 -2°; C11-C12-B13-O14 -180°, 0.01
3: C1-C2-N4-C5 171°; C2-N4-C5-C6 -70°; N4-C5-C6-C7 116°; C6-C7-C8-C9 -166°; C11-C12-B13-O14 0°, 0.84
4: C1-C2-N4-C5 176°; C2-N4-C5-C6 -72°; N4-C5-C6-C7 113°; C6-C7-C8-C9 -170°; C11-C12-B13-O14 0°, 1.16
5: C1-C2-N4-C5 173°; C2-N4-C5-C6 -60°; N4-C5-C6-C7 -70°; C6-C7-C8-C9 -12°; C11-C12-B13-O14 2°, 1.98

### CC(=O)N[C@@]1(/C=C/c2cccc(B(O)O)c2)C[C@H]2NCC[C@H]21

1: C1-C2-N4-C5 -174°; C2-N4-C5-C6 63°; N4-C5-C6-C7 131°; C6-C7-C8-C9 -12°; C11-C12-B13-O14 175°, 0.00
2: C1-C2-N4-C5 -176°; C2-N4-C5-C6 63°; N4-C5-C6-C7 134°; C6-C7-C8-C9 1°; C11-C12-B13-O14 -179°, 1.23
3: C1-C2-N4-C5 -176°; C2-N4-C5-C6 62°; N4-C5-C6-C7 133°; C6-C7-C8-C9 -11°; C11-C12-B13-O14 29°, 1.61
4: C1-C2-N4-C5 -179°; C2-N4-C5-C6 64°; N4-C5-C6-C7 136°; C6-C7-C8-C9 16°; C11-C12-B13-O14 -151°, 1.79
5: C1-C2-N4-C5 -180°; C2-N4-C5-C6 70°; N4-C5-C6-C7 7°; C6-C7-C8-C9 -161°; C11-C12-B13-O14 -1°, 1.93